Conformers (computed, isolated molecules, atoms numbered as in the SMILES, hydrogens last, ±0.004 eV)

CC(=O)N[C@H](C=O)/C=C/c1ccncc1

| conformer | shape | relative energy (eV) |
| --- | --- | --- |
| 1 | C1-C2-N4-C5 177°; C2-N4-C5-C6 -155°; N4-C5-C6-O7 -4°; N4-C5-C8-C9 -114°; C8-C9-C10-C11 -163° | 0.000 |
| 2 | C1-C2-N4-C5 176°; C2-N4-C5-C6 -156°; N4-C5-C6-O7 -5°; N4-C5-C8-C9 -115°; C8-C9-C10-C11 13° | 0.001 |
| 3 | C1-C2-N4-C5 176°; C2-N4-C5-C6 -155°; N4-C5-C6-O7 -4°; N4-C5-C8-C9 -118°; C8-C9-C10-C11 5° | 0.002 |
| 4 | C1-C2-N4-C5 -179°; C2-N4-C5-C6 -102°; N4-C5-C6-O7 -146°; N4-C5-C8-C9 -20°; C8-C9-C10-C11 -15° | 0.099 |
| 5 | C1-C2-N4-C5 176°; C2-N4-C5-C6 51°; N4-C5-C6-O7 -159°; N4-C5-C8-C9 -10°; C8-C9-C10-C11 -15° | 0.122 |

Oc1nc2ccc(F)cc2[nH]1

| conformer | shape | relative energy (eV) |
| --- | --- | --- |
| 1 | H12-O1-C2-N3 0° | 0.000 |
| 2 | H12-O1-C2-N3 -178° | 0.294 |

CC(=O)OCOC(=O)/C=C/CC#N

| conformer | shape | relative energy (eV) |
| --- | --- | --- |
| 1 | C1-C2-O4-C5 178°; C2-O4-C5-O6 -83°; O4-C5-O6-C7 -82°; C5-O6-C7-O8 -2°; O6-C7-C9-C10 180° | 0.000 |
| 2 | C1-C2-O4-C5 178°; C2-O4-C5-O6 -79°; O4-C5-O6-C7 -83°; C5-O6-C7-O8 -4°; O6-C7-C9-C10 -4° | 0.009 |
| 3 | C1-C2-O4-C5 177°; C2-O4-C5-O6 -179°; O4-C5-O6-C7 81°; C5-O6-C7-O8 2°; O6-C7-C9-C10 -179° | 0.034 |
| 4 | C1-C2-O4-C5 178°; C2-O4-C5-O6 -82°; O4-C5-O6-C7 -83°; C5-O6-C7-O8 -2°; O6-C7-C9-C10 179° | 0.047 |
| 5 | C1-C2-O4-C5 -177°; C2-O4-C5-O6 79°; O4-C5-O6-C7 85°; C5-O6-C7-O8 6°; O6-C7-C9-C10 7° | 0.053 |